**Computed enthalpies of isomers of C9H13NO2 (gas phase, 298.15 K, from a machine-learned potential, ±0.9 kJ/mol)**

| isomer | enthalpy above the lowest of these (kJ/mol) |
| --- | --- |
| C=CCCC(=O)/N=C/CC(C)=O | 1.4 |
| C=CCCC(=O)/N=C\CC(C)=O | 0.0 |